# Conformers of C=C[C@H]1CC[C@H](CCO)C[C@@H](F)C1, calculated (gas phase, atoms numbered as in the SMILES, hydrogens last, machine-learned potential, ±0.004 eV)

conformer	shape	energy above the lowest (eV)
1	C1-C2-C3-C4 119°; C5-C6-C7-C8 56°; C6-C7-C8-O9 57°; C7-C8-O9-H27 177°	0.000
2	C1-C2-C3-C4 -127°; C5-C6-C7-C8 163°; C6-C7-C8-O9 -62°; C7-C8-O9-H27 179°	0.014
3	C1-C2-C3-C4 -6°; C5-C6-C7-C8 159°; C6-C7-C8-O9 -62°; C7-C8-O9-H27 -66°	0.033
4	C1-C2-C3-C4 118°; C5-C6-C7-C8 161°; C6-C7-C8-O9 180°; C7-C8-O9-H27 -177°	0.034
5	C1-C2-C3-C4 -8°; C5-C6-C7-C8 55°; C6-C7-C8-O9 61°; C7-C8-O9-H27 -67°	0.050